Conformers of CP(C)[C@H](Cc1ccc(N)cc1)N=O, calculated (isolated molecules, atoms numbered as in the SMILES, hydrogens last, machine-learned potential, ±0.004 eV):

conformer: shape, relative energy (eV)
1: C1-P2-C4-C5 -171°; P2-C4-C5-C6 -51°; C4-C5-C6-C7 97°; C8-C9-N10-H26 156°; P2-C4-N13-O14 -94°, 0.000
2: C1-P2-C4-C5 68°; P2-C4-C5-C6 168°; C4-C5-C6-C7 84°; C8-C9-N10-H26 -156°; P2-C4-N13-O14 -99°, 0.008
3: C1-P2-C4-C5 176°; P2-C4-C5-C6 168°; C4-C5-C6-C7 100°; C8-C9-N10-H26 -156°; P2-C4-N13-O14 101°, 0.020
4: C1-P2-C4-C5 87°; P2-C4-C5-C6 -42°; C4-C5-C6-C7 -91°; C8-C9-N10-H26 -28°; P2-C4-N13-O14 118°, 0.029
5: C1-P2-C4-C5 74°; P2-C4-C5-C6 70°; C4-C5-C6-C7 78°; C8-C9-N10-H26 -27°; P2-C4-N13-O14 -98°, 0.051